Torsional profiles (calculated, isolated molecules, the rest relaxed at each angle, atoms numbered as in the SMILES, hydrogens last, from a machine-learned potential, ±0.1 kcal/mol)

**C1SC[C@@H](C2CC2)S1**

C3-C4-C5-C6 angle (degrees),torsional energy (kcal/mol)
0,3.5
30,2.0
60,1.8
90,4.1
120,3.0
150,0.8
180,2.3
210,3.7
240,1.9
270,0.0
300,1.6
330,4.1

**CC(C)(C)/C=C/C=N**

C5-C6-C7-N8 angle (degrees),torsional energy (kcal/mol)
0,3.2
30,2.8
60,4.0
90,6.1
120,4.8
150,1.4
180,0.0
210,1.4
240,4.8
270,6.1
300,4.0
330,2.8